Computed deprotonation enthalpies (isolated molecules, 298.15 K, machine-learned potential, ±0.5 kcal/mol)

C=Cc1cccc(C(=O)CC)c1

ion formed: atom, deprotonation enthalpy (kcal/mol)
- C=Cc1cccc(C(=O)[CH-]C)c1: C, 360.3

Cc1ccc(C2=CC2C(=O)O)cc1

- Cc1ccc(C2=CC2C(=O)[O-])cc1: O, 346.7
- Cc1ccc(C2=C[C-]2C(=O)O)cc1: C, 386.3

CCC(C)C=O

- CC[C-](C)C=O: C, 364.3

CS(=O)(=O)c1cncc(C(=O)O)c1

- CS(=O)(=O)c1cncc(C(=O)[O-])c1: O, 326.3
- [CH2-]S(=O)(=O)c1cncc(C(=O)O)c1: C, 353.9

C#CCOC(=O)C(N)Cl

- C#CCOC(=O)[C-](N)Cl: C, 363.7
- [C-]#CCOC(=O)C(N)Cl: C, 367.5

SC1(S)OCCC1Br

- [S-]C1(S)OCCC1Br: S, 332.4

C1NCC2CCC2CO1

- C1[N-]CC2CCC2CO1: N, 380.1

CS(=O)(=O)N1CC([N+](=O)[O-])CC1=O

- CS(=O)(=O)N1C[C-]([N+](=O)[O-])CC1=O: C, 337.6
- CS(=O)(=O)N1CC([N+](=O)[O-])[CH-]C1=O: C, 337.6
- [CH2-]S(=O)(=O)N1CC([N+](=O)[O-])CC1=O: C, 350.8

COC(=O)CS(=O)(=O)NCBr

- COC(=O)[CH-]S(=O)(=O)NCBr: C, 337.2

CC(=O)Oc1c[nH]c(=O)nc1N

- CC(=O)Oc1c[n-]c(=O)nc1N: N, 338.3
- CC(=O)Oc1c[nH]c(=O)nc1[NH-]: N, 340.8
- [CH2-]C(=O)Oc1c[nH]c(=O)nc1N: C, 348.8

NCCC(=O)Cl

- NC[CH-]C(=O)Cl: C, 348.2